## Tautomers, computed (isolated molecules, 298.15 K, from a machine-learned potential, ±2 kJ/mol)

tautomer A: tautomer B | ΔH (A to B) (kJ/mol) | ΔG (A to B) (kJ/mol) | B at equilibrium (%)
- C=C(O)Oc1cc(C(C)(C)C)on1: CC(=O)Oc1cc(C(C)(C)C)on1 | -93.9 | -98.1 | >99
- C=C(O)CC1=CC(=C2CC2)NO1: CC(=O)Cc1cc(C2CC2)no1 | -212.6 | -213.7 | >99
- CC(=O)CC1=CC(=C2CC2)NO1: CC(=O)Cc1cc(C2CC2)no1 | -164.7 | -162.9 | >99
- CC(=O)C=C1C=C(C2CC2)NO1: CC(=O)Cc1cc(C2CC2)no1 | -80.7 | -81.5 | >99
- C=C(O)C=C1C=C(C2CC2)NO1: CC(=O)Cc1cc(C2CC2)no1 | -146.7 | -150.0 | >99
- COC(O)=C1CCCC(C)C1C: COC(=O)C1CCCC(C)C1C | -124.6 | -122.4 | >99